Geometry of FC[C@H]1CCCO[C@H](/C=N/[C@@H]2CCCN2)[C@H]1C(F)F, C13H21F3N2O (computed, isolated molecules, Å, at the energy minimum)

Rotational constants (GHz): 0.630, 0.212, 0.185

40
FC[C@H]1CCCO[C@H](/C=N/[C@@H]2CCCN2)[C@H]1C(F)F C13H21F3N2O
C 3.6539 2.8813 -0.1558
H -0.2641 1.2873 2.1791
C -0.1974 -1.4228 -0.0647
H -2.8501 -2.8064 -1.8025
H -3.9176 -1.6981 0.0797
H 1.9252 -1.1152 0.3458
C 1.4473 2.4519 0.6787
F -2.4403 -4.4378 0.0801
C 2.6671 2.9031 -1.3157
C 1.3603 3.2622 -0.6142
H -2.0170 0.6332 -0.4174
H 3.9859 3.8991 0.0738
H -0.5896 -3.1848 -1.1820
H 0.9416 2.9416 1.5195
C -2.6964 0.0321 0.1955
H -3.4718 0.6949 0.5781
H 4.5336 2.2754 -0.3654
C -3.3187 -1.0953 -0.6057
H -4.0129 -0.6635 -1.3307
O -2.0190 -0.4805 1.3413
C -2.3162 -1.9721 -1.3485
H -1.8769 -1.3973 -2.1685
C -0.6191 -0.6558 1.1961
H 3.1313 2.6527 1.8474
H -0.8209 -3.8998 1.1387
H 0.4688 3.0178 -1.1877
H -2.2648 -2.8775 1.3326
H 2.9491 3.6090 -2.0935
H -0.3353 -1.2353 2.0789
C -1.6499 -3.4238 0.6214
F 1.3059 -2.8496 1.1076
C -1.1613 -2.5385 -0.5124
C 0.0414 0.6984 1.3056
H 1.3417 4.3264 -0.3732
F 1.6537 -2.5264 -1.0259
C 1.2273 -1.9145 0.1118
N 0.8680 1.1280 0.4490
H 2.5891 1.9093 -1.7552
N 2.8726 2.2951 0.9425
H -0.1242 -0.7042 -0.8840